Enthalpies of isomers (calculated, gas phase, 298.15 K)

C10H10N2O3 (±1 kJ/mol)

{"isomer": "CC(=O)/C=N\\OC(=O)Cc1ccncc1", "enthalpy_above_the_lowest_of_these_kj_per_mol": 17}
{"isomer": "CC(=O)/C=N/OC(=O)Cc1ccncc1", "enthalpy_above_the_lowest_of_these_kj_per_mol": 0}

C8H10O5 (±1 kJ/mol)

{"isomer": "CC(=O)OCC(=O)/C=C\\CC(=O)O", "enthalpy_above_the_lowest_of_these_kj_per_mol": 1}
{"isomer": "CC(=O)OCC(=O)/C=C/CC(=O)O", "enthalpy_above_the_lowest_of_these_kj_per_mol": 0}

C10H13NS (±0.9 kJ/mol)

{"isomer": "CSC/N=C/Cc1ccccc1", "enthalpy_above_the_lowest_of_these_kj_per_mol": 0}
{"isomer": "CSC/N=C\\Cc1ccccc1", "enthalpy_above_the_lowest_of_these_kj_per_mol": 15}

C8H15NOS (±0.9 kJ/mol)

{"isomer": "C=C(C)C/N=C(\\CSC)OC", "enthalpy_above_the_lowest_of_these_kj_per_mol": 0}
{"isomer": "C=C(C)C/N=C(/CSC)OC", "enthalpy_above_the_lowest_of_these_kj_per_mol": 14}

C7H9N (±1.5 kJ/mol)

{"isomer": "C#CC(=N)CCC=C", "enthalpy_above_the_lowest_of_these_kj_per_mol": 115}
{"isomer": "N[C@@H]1[C@H]2C=CC=C[C@@H]12", "enthalpy_above_the_lowest_of_these_kj_per_mol": 2}
{"isomer": "CC#CCCCC#N", "enthalpy_above_the_lowest_of_these_kj_per_mol": 15}
{"isomer": "C=CN1C=CC=CC1", "enthalpy_above_the_lowest_of_these_kj_per_mol": 0}
{"isomer": "C#CC#CCN(C)C", "enthalpy_above_the_lowest_of_these_kj_per_mol": 225}
{"isomer": "C#C[C@@H]1N[C@H]1C(=C)C", "enthalpy_above_the_lowest_of_these_kj_per_mol": 173}

C13H16O (±1 kJ/mol)

{"isomer": "COc1ccc([C@H]2[C@@H]3CCC[C@@H]32)cc1", "enthalpy_above_the_lowest_of_these_kj_per_mol": 0}
{"isomer": "COc1ccc([C@@H]2[C@@H]3CCC[C@@H]32)cc1", "enthalpy_above_the_lowest_of_these_kj_per_mol": 21}

C5H9NO4S2 (±0.9 kJ/mol)

{"isomer": "C[S@](=O)/C=N\\OC(=O)C[S@@](C)=O", "enthalpy_above_the_lowest_of_these_kj_per_mol": 5}
{"isomer": "C[S@](=O)/C=N/OC(=O)C[S@@](C)=O", "enthalpy_above_the_lowest_of_these_kj_per_mol": 13}
{"isomer": "C[S@@](=O)/C=N/OC(=O)C[S@@](C)=O", "enthalpy_above_the_lowest_of_these_kj_per_mol": 6}
{"isomer": "C[S@@](=O)/C=N\\OC(=O)C[S@@](C)=O", "enthalpy_above_the_lowest_of_these_kj_per_mol": 0}

C6H9NO2S (±1.9 kJ/mol)

{"isomer": "N#CCCC(=S)OCCO", "enthalpy_above_the_lowest_of_these_kj_per_mol": 84}
{"isomer": "C=CCSC(=O)CC(N)=O", "enthalpy_above_the_lowest_of_these_kj_per_mol": 0}
{"isomer": "C=C(C)CC(=O)O/N=C\\S", "enthalpy_above_the_lowest_of_these_kj_per_mol": 199}
{"isomer": "COCSC(=O)CCC#N", "enthalpy_above_the_lowest_of_these_kj_per_mol": 81}
{"isomer": "C=C(C)/C=N/OC(=O)CS", "enthalpy_above_the_lowest_of_these_kj_per_mol": 197}
{"isomer": "C[C@@H](CS)OC(=O)CC#N", "enthalpy_above_the_lowest_of_these_kj_per_mol": 8}
{"isomer": "COCOC(=S)CCC#N", "enthalpy_above_the_lowest_of_these_kj_per_mol": 119}
{"isomer": "N#CCSC(=O)CCCO", "enthalpy_above_the_lowest_of_these_kj_per_mol": 49}
{"isomer": "COCC(=O)SCCC#N", "enthalpy_above_the_lowest_of_these_kj_per_mol": 86}
{"isomer": "C=C/C=N/OC(=O)CSC", "enthalpy_above_the_lowest_of_these_kj_per_mol": 216}
{"isomer": "COCCC(=S)OCC#N", "enthalpy_above_the_lowest_of_these_kj_per_mol": 161}
{"isomer": "C=CCC(=O)O/N=C/SC", "enthalpy_above_the_lowest_of_these_kj_per_mol": 219}